Calculated positions (Å), relaxed molecules. Atoms in the order of the SMILES, hydrogens last

atom	x (Å)	y (Å)	z (Å)
O1	2.755	-0.405	0.980
C2	1.585	-0.541	1.227
O3	1.115	-0.564	2.495
C4	0.488	-0.650	0.225
B5	-0.166	0.721	-0.150
C6	-1.301	0.773	-1.214
O7	-1.628	-0.518	-1.716
H8	1.885	-0.443	3.065
H9	0.872	-1.095	-0.693
H10	-0.310	-1.307	0.578
H11	0.178	1.747	0.349
H12	-2.175	1.261	-0.759
H13	-0.978	1.449	-2.018
H14	-2.321	-0.430	-2.370

Bonds of each atom but hydrogen, with their lengths:
O1: C2 1.203
C2: O1 1.203, O3 1.352, C4 1.490
O3: C2 1.352, H8 0.966
C4: C2 1.490, B5 1.565, H9 1.090, H10 1.092
B5: C4 1.565, C6 1.557, H11 1.192
C6: B5 1.557, O7 1.423, H12 1.100, H13 1.099
O7: C6 1.423, H14 0.957

Double bond: O1=C2

SMILES: O=C(O)CBCO

atom	x (Å)	y (Å)	z (Å)
C1	2.481	2.845	0.720
C2	2.082	1.955	-0.366
C3	1.760	1.216	-1.263
C4	1.333	0.283	-2.304
C5	0.447	-0.821	-1.734
O6	0.871	-1.960	-1.634
N7	-0.820	-0.484	-1.364
C8	-1.304	0.878	-1.233
C9	-1.589	-1.509	-0.667
C10	-1.314	-1.535	0.794
C11	-0.402	-2.194	1.551
C12	-0.581	-1.731	2.893
C13	-1.588	-0.826	2.847
O14	-2.051	-0.688	1.575
H15	1.809	2.739	1.569
H16	3.490	2.614	1.055
H17	2.460	3.884	0.396
H18	2.192	-0.225	-2.734
H19	0.819	0.817	-3.104
H20	-1.180	1.249	-0.214
H21	-0.778	1.542	-1.907
H22	-2.364	0.896	-1.485
H23	-1.326	-2.470	-1.096
H24	-2.647	-1.313	-0.840
H25	0.317	-2.904	1.181
H26	-0.039	-2.032	3.771
H27	-2.077	-0.225	3.592

Bonds of each atom but hydrogen, with their lengths:
C1: C2 1.460, H15 1.088, H16 1.088, H17 1.089
C2: C1 1.460, C3 1.206
C3: C2 1.206, C4 1.462
C4: C3 1.462, C5 1.526, H18 1.087, H19 1.091
C5: C4 1.526, O6 1.219, N7 1.362
O6: C5 1.219
N7: C5 1.362, C8 1.451, C9 1.459
C8: N7 1.451, H20 1.092, H21 1.083, H22 1.090
C9: N7 1.459, C10 1.487, H23 1.085, H24 1.090
C10: C9 1.487, C11 1.356, O14 1.368
C11: C10 1.356, C12 1.431, H25 1.076
C12: C11 1.431, C13 1.355, H26 1.075
C13: C12 1.355, O14 1.361, H27 1.075
O14: C10 1.368, C13 1.361

Double bond: C5=O6
Triple bond: C2#C3
Aromatic bonds: C10:C11, C10:O14, C11:C12, C12:C13, C13:O14

SMILES: CC#CCC(=O)N(C)Cc1ccco1